# Proton affinities of C=COC(C=CC#N)c1ccc(F)cc1, computed (isolated molecules, 298.15 K, ±3 kJ/mol)

| ion formed | atom | proton affinity (kJ/mol) |
| --- | --- | --- |
| C=COC(C=CC#[NH+])c1ccc(F)cc1 | N | 820.5 |
| C=C[OH+]C(C=CC#N)c1ccc(F)cc1 | O | 790.7 |